Calculated electron affinities of radicals (isolated molecules, 298.15 K, from a machine-learned potential, ±0.5 kcal/mol)

| radical | anion | electron affinity (kcal/mol) |
| --- | --- | --- |
| CC[C](N)C(=O)OCN | CC[C-](N)C(=O)OCN | 22.7 |
| CCC([NH])C(=O)OCN | CCC([NH-])C(=O)OCN | 29.5 |
| CCC1CC[C](C(=O)OC)C1 | CCC1CC[C-](C(=O)OC)C1 | 31.1 |
| N#CCOc1cccc(C[NH])c1 | N#CCOc1cccc(C[NH-])c1 | 32.5 |
| N#C[CH]Oc1cccc(CN)c1 | N#C[CH-]Oc1cccc(CN)c1 | 39.3 |
| CSCC(=O)N[CH]C(C)=O | CSCC(=O)N[CH-]C(C)=O | 43.8 |
| CS[CH]C(=O)NCC(C)=O | CS[CH-]C(=O)NCC(C)=O | 45.8 |
| [O]CCn1cccc1 | [O-]CCn1cccc1 | 53.0 |
| [CH2]C(=O)CNC(=O)CSC | [CH2-]C(=O)CNC(=O)CSC | 56.0 |
| C#Cc1cc(C[O])oc1F | C#Cc1cc(C[O-])oc1F | 57.5 |
| CC#Cc1ncccc1[S] | CC#Cc1ncccc1[S-] | 60.8 |
| [C]#Cc1cc(CO)oc1F | [C-]#Cc1cc(CO)oc1F | 74.3 |
| CC1CCCCC1NC(=O)[N]c1cnno1 | CC1CCCCC1NC(=O)[N-]c1cnno1 | 74.5 |
| CSCC(=O)[N]CC(C)=O | CSCC(=O)[N-]CC(C)=O | 76.4 |
| CC1CCCCC1[N]C(=O)Nc1cnno1 | CC1CCCCC1[N-]C(=O)Nc1cnno1 | 78.3 |
| O=Cc1ccc2c(c1)[N]C(Cc1ccccc1)=N2 | O=Cc1ccc2nc(Cc3ccccc3)[n-]c2c1 | 84.9 |